**Bonds broken and formed, calculated (gas phase, 298.15 K, bond dissociation enthalpies in kJ/mol, ±2 kJ/mol)**

NNc1ncon1 + chlorine, ClCl → hydrogen chloride, Cl + NNc1noc(Cl)n1: ΔH -107.1 kJ/mol
  broken: H-C in NNc1ncon1 495.3, Cl-Cl in chlorine, ClCl 242.0
  formed: H-Cl in hydrogen chloride, Cl 431.1, C-Cl in NNc1noc(Cl)n1 413.3